**Bond lengths and angles (computed, isolated molecules, atoms numbered as in the SMILES, hydrogens last)**

CC(=O)C/C=C\C(=O)CCCl:

bond	length (Å)
C1-C2	1.505
C2=O3	1.211
C2-C4	1.516
C4-C5	1.492
C5=C6	1.341
C6-C7	1.477
C7=O8	1.219
C7-C9	1.513
C9-C10	1.510
C10-Cl11	1.786

angle	value (degrees)
C1-C2-O3	122.0
C1-C2-C4	115.6
O3-C2-C4	122.4
C2-C4-C5	113.2
C4-C5-C6	126.2
C5-C6-C7	124.4
C6-C7-O8	123.0
C6-C7-C9	115.7
O8-C7-C9	121.2
C7-C9-C10	111.9
C9-C10-Cl11	110.1

CC(=O)N/C=C(/F)C1CC1:

bond	length (Å)
C1-C2	1.507
C2=O3	1.215
C2-N4	1.370
N4-C5	1.394
C5=C6	1.332
C6-F7	1.355
C6-C8	1.471
C8-C9	1.505
C9-C10	1.497
C10-C8	1.512

angle	value (degrees)
C1-C2-O3	122.5
C1-C2-N4	115.1
O3-C2-N4	122.4
C2-N4-C5	122.0
N4-C5-C6	123.0
C5-C6-F7	117.5
C5-C6-C8	128.4
F7-C6-C8	114.0
C6-C8-C9	118.1
C6-C8-C10	119.4
C9-C8-C10	59.5
C8-C9-C10	60.5
C9-C10-C8	60.0

CC(=O)N/C=C(\F)C1CC1:

bond	length (Å)
C1-C2	1.507
C2=O3	1.215
C2-N4	1.371
N4-C5	1.391
C5=C6	1.330
C6-F7	1.364
C6-C8	1.464
C8-C9	1.510
C9-C10	1.500
C10-C8	1.501

angle	value (degrees)
C1-C2-O3	123.1
C1-C2-N4	114.8
O3-C2-N4	122.2
C2-N4-C5	122.0
N4-C5-C6	122.6
C5-C6-F7	117.4
C5-C6-C8	128.8
F7-C6-C8	113.8
C6-C8-C9	119.1
C6-C8-C10	119.7
C9-C8-C10	59.8
C8-C9-C10	59.8
C9-C10-C8	60.4

NC(=O)CC(=O)Cc1ccc(Cl)cc1:

bond	length (Å)
N1-C2	1.353
C2=O3	1.216
C2-C4	1.523
C4-C5	1.515
C5=O6	1.214
C5-C7	1.515
C7-C8	1.508
C8:C9	1.396
C9:C10	1.388
C10:C11	1.390
C11-Cl12	1.729
C11:C13	1.387
C13:C14	1.390
C14:C8	1.392

angle	value (degrees)
N1-C2-O3	123.8
N1-C2-C4	115.9
O3-C2-C4	120.2
C2-C4-C5	117.4
C4-C5-O6	122.7
C4-C5-C7	116.1
O6-C5-C7	121.2
C5-C7-C8	110.5
C7-C8-C9	119.6
C7-C8-C14	121.6
C9-C8-C14	118.8
C8-C9-C10	121.0
C9-C10-C11	119.1
C10-C11-Cl12	119.4

CNc1nnc(OC)c2nc(F)ccc12:

bond	length (Å)
C1-N2	1.454
N2-C3	1.380
C3:N4	1.306
N4:N5	1.370
N5:C6	1.297
C6-O7	1.336
O7-C8	1.427
C6:C9	1.439
C9:N10	1.354
N10:C11	1.293
C11-F12	1.331
C11:C13	1.406
C13:C14	1.370
C14:C15	1.410
C15:C3	1.440
C15:C9	1.395

angle	value (degrees)
C1-N2-C3	118.0
N2-C3-N4	117.8
N2-C3-C15	119.3
N4-C3-C15	122.9
C3-N4-N5	120.0
N4-N5-C6	120.6
N5-C6-O7	120.5
N5-C6-C9	123.3
O7-C6-C9	116.2
C6-O7-C8	115.5
C6-C9-N10	120.2
C6-C9-C15	116.2
N10-C9-C15	123.6
C9-N10-C11	116.0